Calculated positions (Å) and forces (eV/Å, ±0.009), a distorted molecule. Atoms in the order of the SMILES, hydrogens last

# CC(=O)OCC(=O)O/N=C/c1ccc(C#N)cc1

Energy above the relaxed shape: 0.45 eV

{"atoms": ["C", "C", "O", "O", "C", "C", "O", "O", "N", "C", "C", "C", "C", "C", "C", "N", "C", "C", "H", "H", "H", "H", "H", "H", "H", "H", "H", "H"],
 "positions": [[-2.0, -3.9, -4.36], [-0.97, -3.1, -3.66], [-0.14, -3.51, -2.9], [-0.98, -1.78, -4.1], [-0.11, -0.99, -3.46], [-0.57, -0.71, -2.03], [-1.6, -1.02, -1.53], [0.43, -0.02, -1.41], [0.06, 0.42, -0.09], [1.04, 0.94, 0.5], [0.91, 1.46, 1.84], [-0.29, 1.43, 2.48], [-0.44, 1.94, 3.81], [0.7, 2.51, 4.44], [0.58, 3.05, 5.75], [0.44, 3.5, 6.8], [1.92, 2.55, 3.75], [2.02, 2.05, 2.47], [-1.83, -4.97, -4.19], [-2.99, -3.67, -3.84], [-2.09, -3.67, -5.37], [0.94, -1.38, -3.42], [-0.04, -0.05, -4.0], [2.03, 1.0, -0.01], [-1.2, 0.95, 2.04], [-1.37, 1.9, 4.31], [2.76, 3.01, 4.24], [3.0, 2.06, 1.93]],
 "forces": [[-1.58, -0.48, 2.63], [0.29, 0.53, -1.2], [0.19, -0.04, 0.59], [-1.69, -2.3, -0.9], [2.27, 1.36, 1.42], [0.69, 0.33, 0.05], [-0.5, -0.25, -0.08], [0.12, 0.45, 0.78], [-0.93, -0.72, -1.05], [1.62, -0.04, -0.84], [1.12, 0.62, -0.02], [-2.81, -0.15, 2.45], [1.85, -0.12, -1.67], [-0.71, -0.54, -0.8], [-0.02, -0.2, -0.52], [-0.04, 0.33, 0.83], [-0.22, 0.02, -0.16], [0.59, -0.28, -0.43], [0.2, 0.29, -0.17], [1.06, -0.13, -0.76], [-0.08, 0.42, -1.51], [-0.77, 0.04, 0.05], [-0.19, 0.21, -0.01], [-0.45, 0.01, 0.29], [1.06, 0.51, 0.1], [-0.59, -0.03, 0.33], [0.3, 0.06, 0.09], [-0.81, 0.08, 0.49]]}